Relaxed molecules, computed positions (Å). Atoms in no particular order

atom	x (Å)	y (Å)	z (Å)
H1	1.812	-1.253	-0.354
C2	-1.738	2.578	-1.736
N3	0.236	-1.196	1.062
H4	-1.532	-2.211	0.610
H5	1.764	1.136	-0.964
C6	-0.060	1.435	-0.028
H7	1.333	-1.737	2.756
C8	1.367	-0.577	0.395
H9	-1.000	-1.063	-0.624
C10	1.041	0.730	-0.263
H11	2.146	-0.392	1.138
O12	0.833	3.168	-1.794
H13	-2.031	3.460	-2.301
H14	-1.487	1.758	-2.407
C15	-0.662	-1.806	0.095
C16	0.691	-2.199	2.008
H17	-0.174	-2.623	-0.458
H18	-2.530	2.294	-1.044
H19	1.251	-3.011	1.520
H20	-0.825	1.132	0.676
S21	-0.261	3.014	-0.806
H22	-0.169	-2.636	2.514

Bonds of each atom but hydrogen, with their lengths:
C2: H13 1.088, H14 1.089, H18 1.089, S21 1.799
N3: C8 1.452, C15 1.454, C16 1.452
C6: C10 1.328, H20 1.083, S21 1.772
C8: H1 1.103, N3 1.452, C10 1.499, H11 1.092
C10: H5 1.086, C6 1.328, C8 1.499
O12: S21 1.482
C15: N3 1.454, H4 1.089, H9 1.088, H17 1.101
C16: N3 1.452, H7 1.089, H19 1.100, H22 1.089
S21: C2 1.799, C6 1.772, O12 1.482

Double bonds: C6=C10, O12=S21

SMILES: CN(C)C/C=C/[S@](C)=O

Atoms in the order of the SMILES: C15, N3, C16, C8, C10, C6, S21, C2, O12

---

atom	x (Å)	y (Å)	z (Å)
O1	0.918	-0.245	-1.573
H2	1.045	0.403	-2.270
C3	0.714	0.834	1.794
H4	0.763	-1.230	2.107
C5	0.620	1.963	2.207
C6	-0.356	-0.844	0.308
H7	-1.315	-0.705	0.804
C8	0.788	-0.530	1.272
C9	-0.335	0.018	-0.936
N10	-1.486	-0.270	-1.748
H11	-1.544	0.351	-2.543
H12	0.549	2.954	2.578
H13	-0.282	-1.889	-0.004
H14	1.741	-0.666	0.760
H15	-1.438	-1.218	-2.098
H16	-0.383	1.073	-0.656

Bonds of each atom but hydrogen, with their lengths:
O1: H2 0.960, C9 1.430
C3: C5 1.206, C8 1.462
C5: C3 1.206, H12 1.061
C6: H7 1.089, C8 1.529, C9 1.514, H13 1.093
C8: C3 1.462, H4 1.090, C6 1.529, H14 1.090
C9: O1 1.430, C6 1.514, N10 1.438, H16 1.093
N10: C9 1.438, H11 1.010, H15 1.012

Triple bond: C3#C5

SMILES: C#CCC[C@H](N)O

Atoms in the order of the SMILES: C5, C3, C8, C6, C9, N10, O1

---

atom	x (Å)	y (Å)	z (Å)
C1	0.987	3.419	1.183
O2	-2.513	-0.765	0.040
C3	-1.505	0.583	1.729
H4	1.760	-4.981	-0.997
H5	0.707	-2.858	-3.000
C6	-0.091	-2.122	-0.514
H7	0.802	1.800	2.570
C8	-0.827	1.812	1.175
H9	1.907	3.795	1.605
C10	1.135	-2.857	-0.820
C11	-1.380	2.469	0.074
C12	0.359	2.298	1.718
H13	-0.976	0.239	2.618
C14	1.012	-4.278	-1.326
C15	-0.216	-1.192	0.441
H16	2.455	-3.155	-2.580
H17	-2.540	0.795	1.990
H18	1.989	-2.635	-0.195
H19	-0.971	-2.350	-1.109
Cl20	1.186	5.449	-0.586
C21	1.424	-3.195	-2.266
H22	0.626	-0.911	1.061
H23	0.014	-4.677	-1.418
H24	-1.193	4.097	-1.323
C25	-0.767	3.588	-0.470
C26	-1.507	-0.510	0.674
C27	0.415	4.054	0.092
H28	-2.295	2.092	-0.365

Bonds of each atom but hydrogen, with their lengths:
C1: H9 1.080, C12 1.392, C27 1.386
O2: C26 1.216
C3: C8 1.509, H13 1.090, H17 1.088, C26 1.519
C6: C10 1.462, C15 1.339, H19 1.086
C8: C3 1.509, C11 1.396, C12 1.392
C10: C6 1.462, C14 1.513, H18 1.081, C21 1.513
C11: C8 1.396, C25 1.387, H28 1.083
C12: C1 1.392, H7 1.082, C8 1.392
C14: H4 1.078, C10 1.513, C21 1.492, H23 1.079
C15: C6 1.339, H22 1.083, C26 1.479
Cl20: C27 1.732
C21: H5 1.080, C10 1.513, C14 1.492, H16 1.078
C25: C11 1.387, H24 1.081, C27 1.389
C26: O2 1.216, C3 1.519, C15 1.479
C27: C1 1.386, Cl20 1.732, C25 1.389

Double bonds: O2=C26, C6=C15
Aromatic bonds: C1:C12, C1:C27, C8:C11, C8:C12, C11:C25, C25:C27

SMILES: O=C(/C=C/C1CC1)Cc1ccc(Cl)cc1

Atoms in the order of the SMILES: O2, C26, C15, C6, C10, C14, C21, C3, C8, C11, C25, C27, Cl20, C1, C12

---

atom	x (Å)	y (Å)	z (Å)
H1	1.952	2.207	-1.761
H2	-0.035	0.971	-4.366
H3	0.843	2.602	0.405
H4	-1.089	-2.140	4.808
H5	-0.070	-3.619	2.889
H6	-1.754	0.616	-4.188
H7	2.119	-0.157	0.211
H8	-0.555	-0.656	-3.884
H9	-0.914	0.420	4.227
C10	0.922	0.251	-1.589
H11	3.071	0.769	-1.878
C12	0.853	1.551	0.668
H13	-1.496	-1.320	-1.558
C14	0.040	-0.125	2.374
C15	-0.763	0.410	-3.782
S16	0.475	-1.618	1.613
P17	-0.694	0.958	-2.029
H18	-2.816	-0.134	-1.595
C19	-1.789	-0.308	-1.276
H20	1.104	-0.772	-1.902
C21	-0.655	-1.753	3.901
H22	-1.748	-0.220	-0.191
C23	1.557	0.640	-0.258
C24	-0.132	-2.544	2.918
H25	-0.218	1.987	2.396
C26	-0.559	-0.374	3.588
C27	2.123	1.162	-1.543
C28	0.230	1.197	1.804

Bonds of each atom but hydrogen, with their lengths:
C10: P17 1.818, H20 1.085, C23 1.525, C27 1.508
C12: H3 1.083, C23 1.478, C28 1.343
C14: S16 1.731, C26 1.376, C28 1.452
C15: H2 1.089, H6 1.091, H8 1.091, P17 1.838
S16: C14 1.731, C24 1.711
P17: C10 1.818, C15 1.838, C19 1.835
C19: H13 1.091, P17 1.835, H18 1.089, H22 1.089
C21: H4 1.077, C24 1.366, C26 1.417
C23: H7 1.082, C10 1.525, C12 1.478, C27 1.498
C24: H5 1.077, S16 1.711, C21 1.366
C26: H9 1.079, C14 1.376, C21 1.417
C27: H1 1.081, C10 1.508, H11 1.080, C23 1.498
C28: C12 1.343, C14 1.452, H25 1.084

Double bond: C12=C28
Aromatic bonds: C14:S16, C14:C26, S16:C24, C21:C24, C21:C26

SMILES: CP(C)[C@H]1C[C@H]1/C=C\c1cccs1

Atoms in the order of the SMILES: C19, P17, C15, C10, C27, C23, C12, C28, C14, C26, C21, C24, S16

---

atom	x (Å)	y (Å)	z (Å)
H1	1.664	-2.652	1.784
H2	0.645	1.882	-1.703
H3	1.219	-1.372	0.630
C4	1.064	-1.760	1.638
S5	-0.392	-0.055	-2.509
O6	-0.789	1.308	-0.302
O7	0.022	0.227	-3.850
H8	-1.078	2.188	-2.115
H9	1.312	1.387	2.834
H10	0.036	0.486	3.684
C11	1.450	-0.739	2.664
O12	1.379	1.350	0.368
C13	-0.377	1.511	-1.637
H14	-2.449	-0.521	-1.478
C15	0.631	0.542	2.777
H16	-2.150	-1.490	-2.947
H17	-2.655	0.216	-3.107
O18	0.313	-1.004	-1.700
C19	-2.099	-0.498	-2.506
O20	2.355	-0.885	3.451
H21	0.003	-1.997	1.727
O22	-0.319	0.730	1.720
C23	0.219	1.142	0.580

Bonds of each atom but hydrogen, with their lengths:
C4: H1 1.085, H3 1.091, C11 1.498, H21 1.091
S5: O7 1.432, C13 1.792, O18 1.433, C19 1.764
O6: C13 1.412, C23 1.350
O7: S5 1.432
C11: C4 1.498, C15 1.525, O20 1.208
O12: C23 1.197
C13: H2 1.089, S5 1.792, O6 1.412, H8 1.085
C15: H9 1.087, H10 1.086, C11 1.525, O22 1.434
O18: S5 1.433
C19: S5 1.764, H14 1.086, H16 1.087, H17 1.086
O20: C11 1.208
O22: C15 1.434, C23 1.326
C23: O6 1.350, O12 1.197, O22 1.326

Double bonds: S5=O7, S5=O18, C11=O20, O12=C23

SMILES: CC(=O)COC(=O)OCS(C)(=O)=O

Atoms in the order of the SMILES: C4, C11, O20, C15, O22, C23, O12, O6, C13, S5, C19, O18, O7

---

atom	x (Å)	y (Å)	z (Å)
O1	-0.048	0.174	0.511
H2	1.630	-1.853	-2.285
H3	-0.578	-1.742	-3.561
H4	-1.738	0.228	-0.670
H5	1.694	-0.095	-2.316
H6	-1.930	-0.819	-2.903
H7	2.849	0.373	4.214
H8	-1.728	0.646	1.603
C9	-0.191	-0.925	-1.605
C10	-0.299	1.616	-1.383
H11	-0.516	0.023	-3.539
H12	-1.741	-2.195	-0.774
F13	1.186	0.689	5.286
H14	0.757	1.838	-1.474
H15	1.885	-1.060	4.603
H16	-0.386	-3.072	-1.487
C17	-0.657	-2.196	-0.896
C18	1.328	-0.952	-1.750
H19	-0.916	3.459	-2.203
H20	-2.266	2.314	-1.671
H21	-0.702	2.017	1.184
H22	1.812	-0.954	-0.775
H23	1.553	-0.444	2.155
H24	-0.403	1.383	3.625
C25	-0.842	-0.855	-2.984
C26	1.832	-0.017	4.286
C27	-0.645	0.288	-0.775
C28	0.026	0.834	2.796
C29	1.123	0.106	2.982
C30	-0.682	0.964	1.489
C31	-1.205	2.512	-1.771
H32	-0.201	-2.284	0.087

Bonds of each atom but hydrogen, with their lengths:
O1: C27 1.422, C30 1.408
C9: C17 1.528, C18 1.526, C25 1.527, C27 1.538
C10: H14 1.083, C27 1.501, C31 1.332
F13: C26 1.384
C17: C9 1.528, H12 1.091, H16 1.091, H32 1.087
C18: H2 1.091, H5 1.090, C9 1.526, H22 1.089
C25: H3 1.091, H6 1.092, C9 1.527, H11 1.089
C26: H7 1.092, F13 1.384, H15 1.091, C29 1.489
C27: O1 1.422, H4 1.100, C9 1.538, C10 1.501
C28: H24 1.083, C29 1.330, C30 1.492
C29: H23 1.082, C26 1.489, C28 1.330
C30: O1 1.408, H8 1.099, H21 1.096, C28 1.492
C31: C10 1.332, H19 1.080, H20 1.084

Double bonds: C10=C31, C28=C29

SMILES: C=C[C@H](OC/C=C/CF)C(C)(C)C

Atoms in the order of the SMILES: C31, C10, C27, O1, C30, C28, C29, C26, F13, C9, C17, C18, C25

---

atom	x (Å)	y (Å)	z (Å)
C1	-0.694	-0.098	0.630
C2	-0.736	-1.595	0.835
F3	2.638	0.355	-0.949
H4	1.862	-1.231	-0.040
H5	1.204	0.870	1.116
H6	-1.748	-1.910	1.063
O7	-2.673	-0.180	-0.788
H8	0.017	2.639	0.056
H9	-1.067	0.386	1.536
O10	-1.121	1.398	-1.128
H11	-0.386	-2.140	-0.037
C12	0.154	1.761	-0.573
C13	0.633	0.557	0.245
C14	-1.631	0.323	-0.494
H15	0.815	2.005	-1.399
C16	1.534	-0.340	-0.571
Cl17	0.302	-2.065	2.211
F18	0.900	-0.732	-1.712

Bonds of each atom but hydrogen, with their lengths:
C1: C2 1.512, H9 1.093, C13 1.529, C14 1.523
C2: C1 1.512, H6 1.084, H11 1.086, Cl17 1.787
F3: C16 1.358
O7: C14 1.194
O10: C12 1.437, C14 1.348
C12: H8 1.089, O10 1.437, C13 1.532, H15 1.086
C13: C1 1.529, H5 1.087, C12 1.532, C16 1.511
C14: C1 1.523, O7 1.194, O10 1.348
C16: F3 1.358, H4 1.088, C13 1.511, F18 1.363
Cl17: C2 1.787
F18: C16 1.363

Double bond: O7=C14

SMILES: O=C1OC[C@H](C(F)F)[C@@H]1CCl

Atoms in the order of the SMILES: O7, C14, O10, C12, C13, C16, F18, F3, C1, C2, Cl17

---

atom	x (Å)	y (Å)	z (Å)
H1	3.670	0.870	1.662
Si2	1.279	1.487	1.410
C3	0.755	-0.104	0.560
H4	3.422	1.801	0.186
H5	-1.404	0.093	-2.642
H6	-0.693	2.803	0.688
C7	-1.372	-2.751	-0.810
C8	0.603	-1.424	-1.598
H9	-4.699	-2.202	-1.151
H10	0.643	3.019	-0.441
C11	0.389	2.925	0.615
H12	-0.319	-0.243	0.719
H13	1.128	-2.270	-1.158
H14	3.459	2.618	1.745
H15	0.651	3.866	1.102
C16	0.829	1.382	3.220
C17	-2.744	-2.950	-0.678
H18	1.122	2.290	3.750
H19	1.247	-0.948	1.054
C20	-3.146	-0.948	-1.950
C21	-1.778	-0.752	-2.080
C22	3.126	1.713	1.232
H23	-0.679	-3.456	-0.369
H24	1.329	0.540	3.701
H25	-3.834	-0.247	-2.401
H26	-0.246	1.251	3.352
Cl27	1.118	-1.405	-3.329
H28	2.134	-0.023	-1.113
C29	-0.879	-1.652	-1.508
C30	-3.633	-2.049	-1.247
H31	0.574	0.705	-1.445
H32	-3.113	-3.809	-0.135
C33	1.062	-0.131	-0.938

Bonds of each atom but hydrogen, with their lengths:
Si2: C3 1.878, C11 1.869, C16 1.868, C22 1.869
C3: Si2 1.878, H12 1.095, H19 1.095, C33 1.529
C7: C17 1.393, H23 1.082, C29 1.392
C8: H13 1.089, Cl27 1.806, C29 1.502, C33 1.523
C11: Si2 1.869, H6 1.091, H10 1.090, H15 1.091
C16: Si2 1.868, H18 1.091, H24 1.091, H26 1.091
C17: C7 1.393, C30 1.388, H32 1.081
C20: C21 1.388, H25 1.081, C30 1.394
C21: H5 1.082, C20 1.388, C29 1.395
C22: H1 1.092, Si2 1.869, H4 1.091, H14 1.092
Cl27: C8 1.806
C29: C7 1.392, C8 1.502, C21 1.395
C30: H9 1.081, C17 1.388, C20 1.394
C33: C3 1.529, C8 1.523, H28 1.092, H31 1.093

Aromatic bonds: C7:C17, C7:C29, C17:C30, C20:C21, C20:C30, C21:C29

SMILES: C[Si](C)(C)CC[C@H](Cl)c1ccccc1

Atoms in the order of the SMILES: C16, Si2, C22, C11, C3, C33, C8, Cl27, C29, C7, C17, C30, C20, C21